# Deprotonation enthalpies, calculated (isolated molecules, 298.15 K, from a machine-learned potential, ±0.4 kcal/mol)

## NC1CCN(S)C1

ion formed	atom	deprotonation enthalpy (kcal/mol)
NC1CCN([S-])C1	S	351.2
[NH-]C1CCN(S)C1	N	387.4

## NCc1cc(N)cs1

ion formed	atom	deprotonation enthalpy (kcal/mol)
[NH-]c1csc(CN)c1	N	367.4
[NH-]Cc1cc(N)cs1	N	389.3